Computed conformers (isolated molecules, atoms numbered as in the SMILES, hydrogens last, ±0.1 kcal/mol)

**C#C/C=C/C=C\C=C\OC(F)(F)F**

conformer: shape | relative energy (kcal/mol)
- 1: C3-C4-C5-C6 180°; C5-C6-C7-C8 180°; C7-C8-O9-C10 -180°; C8-O9-C10-F11 -60° | 0.00
- 2: C3-C4-C5-C6 -180°; C5-C6-C7-C8 180°; C7-C8-O9-C10 1°; C8-O9-C10-F11 180° | 1.22
- 3: C3-C4-C5-C6 174°; C5-C6-C7-C8 -41°; C7-C8-O9-C10 179°; C8-O9-C10-F11 179° | 2.93
- 4: C3-C4-C5-C6 -40°; C5-C6-C7-C8 175°; C7-C8-O9-C10 -174°; C8-O9-C10-F11 180° | 3.42

**C=Cn1nncc1CNC**

- 1: C1-C2-N3-N4 -11°; C6-C7-C8-N9 -118°; C7-C8-N9-C10 175° | 0.00
- 2: C1-C2-N3-N4 -11°; C6-C7-C8-N9 -121°; C7-C8-N9-C10 68° | 0.07
- 3: C1-C2-N3-N4 -159°; C6-C7-C8-N9 103°; C7-C8-N9-C10 -174° | 0.34
- 4: C1-C2-N3-N4 159°; C6-C7-C8-N9 -106°; C7-C8-N9-C10 66° | 0.79